Calculated electron affinities of radicals (gas phase, 298.15 K, ±1.9 kJ/mol)

radical                  anion                     electron affinity (kJ/mol)
CCCC=NC[O]               CCCC=NC[O-]               218
Cc1ccc(C[O])s1           Cc1ccc(C[O-])s1           215
N#C[CH]N=CC[N+](=O)[O-]  N#C[CH-]N=CC[N+](=O)[O-]  242